Calculated vibrations (isolated molecules, harmonic)

**Cc1ccc(CC(=O)C[C@@H](O)C(C)C)cc1, C14H20O2**

Harmonic vibrations (cm^-1): 17, 23, 26, 33, 73, 85, 94, 135, 157, 230, 241, 254, 269, 277, 293, 351, 367, 373, 413, 423, 456, 488, 498, 550, 566, 600, 617, 651, 722, 761, 814, 833, 841, 856, 860, 906, 933, 940, 964, 970, 987, 989, 1010, 1022, 1041, 1066, 1089, 1098, 1133, 1137, 1175, 1204, 1212, 1218, 1231, 1234, 1245, 1279, 1302, 1326, 1344, 1351, 1363, 1378, 1406, 1411, 1418, 1421, 1435, 1445, 1457, 1478, 1496, 1497, 1502, 1504, 1514, 1521, 1554, 1623, 1664, 1753, 2991, 3029, 3031, 3035, 3040, 3041, 3057, 3082, 3099, 3104, 3107, 3112, 3120, 3129, 3131, 3166, 3169, 3183, 3186, 3779
Zero-point energy: 820.0 kJ/mol
Entropy at 298.15 K (vibrations below 60 cm^-1 counted as 60): 555.8 J/(mol K)
Rotational constants (GHz): 0.847, 0.265, 0.232

**C=Cc1csc(Cl)n1, C5H4ClNS**

Harmonic vibrations (cm^-1): 104, 159, 183, 271, 294, 425, 461, 514, 585, 602, 712, 722, 780, 869, 948, 950, 1010, 1052, 1071, 1159, 1322, 1358, 1428, 1497, 1539, 1683, 3161, 3177, 3255, 3260
Zero-point energy: 206.7 kJ/mol
Entropy at 298.15 K (vibrations below 60 cm^-1 counted as 60): 361.2 J/(mol K)
Rotational constants (GHz): 2.662, 1.025, 0.740

**CC(=O)Nc1ccnc(NC[C@H]2C[C@@H](S(=O)(=O)c3nnns3)C2)n1, C12H15N7O3S2**

Harmonic vibrations (cm^-1): 14, 22, 26, 44, 45, 63, 63, 76, 93, 100, 136, 142, 176, 196, 204, 222, 238, 256, 267, 298, 336, 347, 357, 369, 398, 413, 467, 468, 507, 546, 570, 585, 589, 593, 622, 628, 652, 666, 686, 711, 730, 735, 755, 802, 811, 817, 853, 858, 903, 920, 942, 968, 988, 1002, 1012, 1021, 1023, 1034, 1054, 1060, 1082, 1101, 1113, 1121, 1137, 1153, 1184, 1208, 1245, 1246, 1253, 1265, 1271, 1275, 1284, 1292, 1312, 1337, 1354, 1373, 1384, 1406, 1416, 1417, 1444, 1455, 1474, 1482, 1486, 1495, 1497, 1540, 1582, 1627, 1650, 1771, 3053, 3054, 3071, 3074, 3090, 3109, 3122, 3133, 3149, 3157, 3159, 3177, 3273, 3558, 3656
Zero-point energy: 765.9 kJ/mol
Entropy at 298.15 K (vibrations below 60 cm^-1 counted as 60): 663.7 J/(mol K)
Rotational constants (GHz): 0.252, 0.195, 0.142

**CC(=O)Nc1ccnc(NC[C@H]2C[C@H](S(=O)(=O)c3nnns3)C2)n1, C12H15N7O3S2**

Harmonic vibrations (cm^-1): 13, 16, 23, 28, 33, 44, 56, 66, 86, 104, 128, 132, 146, 173, 198, 222, 235, 249, 278, 285, 320, 330, 349, 364, 411, 458, 474, 477, 506, 550, 575, 584, 587, 615, 636, 637, 644, 662, 687, 695, 716, 717, 737, 785, 810, 817, 851, 869, 898, 920, 925, 958, 982, 999, 1002, 1011, 1020, 1024, 1057, 1060, 1062, 1081, 1108, 1132, 1135, 1172, 1185, 1191, 1214, 1240, 1259, 1261, 1266, 1272, 1280, 1311, 1321, 1343, 1368, 1376, 1382, 1389, 1402, 1415, 1417, 1466, 1468, 1477, 1487, 1495, 1500, 1527, 1585, 1631, 1644, 1780, 3048, 3053, 3076, 3084, 3090, 3114, 3126, 3126, 3138, 3148, 3177, 3178, 3277, 3617, 3654
Zero-point energy: 764.3 kJ/mol
Entropy at 298.15 K (vibrations below 60 cm^-1 counted as 60): 675.0 J/(mol K)
Rotational constants (GHz): 0.396, 0.079, 0.073

**CC(=O)[C@@H](c1cc(OC(=O)c2ncn[nH]2)ncc1C=O)[N+](=O)[O-], C12H9N5O6**

Harmonic vibrations (cm^-1): 20, 28, 30, 36, 63, 75, 77, 92, 115, 123, 132, 154, 159, 196, 210, 218, 241, 278, 290, 328, 349, 408, 440, 458, 475, 512, 515, 550, 599, 621, 661, 672, 677, 706, 707, 748, 766, 789, 814, 840, 872, 882, 910, 915, 953, 963, 970, 979, 1014, 1024, 1038, 1055, 1139, 1157, 1177, 1183, 1221, 1238, 1250, 1281, 1304, 1306, 1323, 1331, 1340, 1392, 1398, 1401, 1428, 1442, 1472, 1488, 1497, 1528, 1578, 1604, 1614, 1651, 1744, 1802, 1806, 2965, 3048, 3123, 3137, 3172, 3172, 3213, 3281, 3656
Zero-point energy: 577.8 kJ/mol
Entropy at 298.15 K (vibrations below 60 cm^-1 counted as 60): 628.9 J/(mol K)
Rotational constants (GHz): 0.578, 0.125, 0.113

**CC(=O)Oc1cccc(/C=C\CC=O)c1, C12H12O3**

Harmonic vibrations (cm^-1): 28, 44, 47, 58, 71, 90, 128, 164, 171, 220, 257, 284, 332, 389, 427, 471, 477, 537, 560, 601, 641, 673, 698, 716, 744, 749, 784, 816, 891, 913, 916, 940, 974, 990, 994, 1019, 1032, 1036, 1071, 1081, 1101, 1174, 1180, 1231, 1254, 1258, 1266, 1314, 1336, 1346, 1409, 1417, 1432, 1456, 1473, 1480, 1487, 1524, 1633, 1654, 1696, 1782, 1815, 2933, 3003, 3062, 3068, 3143, 3155, 3183, 3184, 3185, 3200, 3214, 3229
Zero-point energy: 558.1 kJ/mol
Entropy at 298.15 K (vibrations below 60 cm^-1 counted as 60): 515.5 J/(mol K)
Rotational constants (GHz): 0.767, 0.397, 0.279